Computed geometry (gas phase, Å, at the energy minimum)

14
C4H6BFO2
C -2.13 1.09 0.72
O 2.53 -2.15 -0.55
C -1.14 1.10 -0.40
H -2.18 0.10 1.18
H 3.36 -2.14 -0.06
F -1.73 1.99 1.70
O 2.18 -0.19 0.69
H -3.12 1.40 0.39
H 0.03 -1.73 -1.65
H -1.05 2.01 -0.98
B 1.74 -1.09 -0.23
C -0.42 0.06 -0.71
C 0.36 -0.97 -0.94
H 1.56 0.52 0.85
SMILES: OB(O)C=C=CCF

38
C14H22N2
N 1.38 -2.86 -0.39
H 1.34 1.74 2.16
H -2.16 -1.65 -1.60
H 1.07 0.22 -0.88
H -2.84 2.07 -1.30
C 2.70 -2.71 -0.63
H -0.86 -1.66 0.53
C 0.27 -2.33 -1.14
C -0.70 3.45 0.07
H -0.77 0.80 1.46
C -0.93 1.97 -0.35
C 0.90 2.10 1.23
H -0.42 -3.15 -1.35
H -3.67 -0.07 -0.90
C 2.36 -3.81 1.24
C -0.11 1.12 0.65
C -2.40 1.59 -0.42
C 3.38 -3.31 0.41
H -2.92 2.02 0.45
C 0.52 -0.11 0.01
H -1.64 3.99 0.17
H 2.45 -4.35 2.16
H 1.26 -0.54 0.69
H -0.60 3.27 2.23
H 3.05 -2.19 -1.51
C -1.65 -0.76 -1.23
C -2.68 0.09 -0.46
H -0.49 1.82 -1.34
H -1.30 -0.22 -2.12
H 4.44 -3.39 0.54
H -0.10 3.96 -0.69
N 1.15 -3.53 0.76
H 0.67 -1.95 -2.08
H 1.71 2.25 0.51
C -0.46 -1.21 -0.39
H 0.69 4.27 1.56
C 0.09 3.38 1.38
H -2.73 -0.31 0.55
SMILES: c1cnn(C[C@@H]2CCC[C@H]3CCC[C@@H]3C2)c1